Proton affinities of COC(=O)c1cccc(NC(=O)CC(N)=O)c1, computed (gas phase, 298.15 K, ±0.03 eV):

ion formed	atom	proton affinity (eV)
COC(=O)c1cccc(NC(=[OH+])CC(N)=O)c1	O	9.491
COC(=[OH+])c1cccc(NC(=O)CC(N)=O)c1	O	9.150